Isomers, calculated (gas phase, 298.15 K)

C16H27BrN2O3S2 (±1.4 kJ/mol)

isomer	enthalpy above the lowest of these (kJ/mol)
C[C@](CBr)(CS(=O)(=O)Nc1cccn1CCO)[C@H]1CCC[C@@H](S)C1	0
C[C@](CBr)(CS(=O)(=O)Nc1cccn1CCO)[C@@H]1CCC[C@H](S)C1	2
C[C@](CBr)(CS(=O)(=O)Nc1cccn1CCO)[C@@H]1CCC[C@@H](S)C1	11
C[C@](CBr)(CS(=O)(=O)Nc1cccn1CCO)[C@H]1CCC[C@H](S)C1	12

C3H8BN (±1 kJ/mol)

isomer	enthalpy above the lowest of these (kJ/mol)
C=CCBN	0
C=CBCN	172

C6H13NO (±1.5 kJ/mol)

isomer	enthalpy above the lowest of these (kJ/mol)
C[C@H]1CCC[C@@H](N)O1	0
CC[C@H](N)CC(C)=O	6
COC(=N)CC(C)C	32
CC[C@H](C=O)CCN	49
CC(C)/C=C/[C@H](N)O	61
C=CCC[C@H](O)CN	84
CN(C)[C@H]1CCOC1	115
CN(C)/C=C/CCO	121

C10H14O3 (±1 kJ/mol)

isomer	enthalpy above the lowest of these (kJ/mol)
C=CC[C@H]1COC(=O)[C@@H]1CC(C)=O	0
C=CC[C@H]1COC(=O)[C@H]1CC(C)=O	0

C11H10N2 (±1 kJ/mol)

isomer	enthalpy above the lowest of these (kJ/mol)
C=C[C@H]1N[C@H]1c1ccc(C#N)cc1	0
C=C[C@H]1N[C@@H]1c1ccc(C#N)cc1	0

C7H11N5O4S (±1.1 kJ/mol)

isomer	enthalpy above the lowest of these (kJ/mol)
CNc1nc(NO)cc(S(N)(=O)=O)c1/C=N/O	0
CNc1nc(NO)cc(S(N)(=O)=O)c1/C=N\O	16

C5H8OSi (±0.7 kJ/mol)

isomer	enthalpy above the lowest of these (kJ/mol)
C=C/C=C/C(=O)[SiH3]	0
C=C/C=C\C(=O)[SiH3]	14

C9H16N2 (±2 kJ/mol)

isomer	enthalpy above the lowest of these (kJ/mol)
C=C(C)C[C@](N)(C#N)C(C)C	0
C/N=C(/CC#N)CC(C)(C)C	5
C/N=C(\CCC#N)C(C)(C)C	7
C=CC[C@](N)(C#N)CC(C)C	17
CCC[C@](N)(C#N)C1CCC1	29
CC(C)C[C@](N)(C#N)C1CC1	42
CN(C)/C=C/C=N/C1CCC1	141
C=C[C@H](N)N/C=C/C1CCC1	147
C=C/C=C/N[C@H](C=C)N(C)C	162
C=C[C@H](N/C=C\CN)C1CC1	171
CC#CCN(C)/C=C/N(C)C	246
C#CCCN(C)/C=C/N(C)C	257